Isomers of C7H12N2O, calculated (gas phase, 298.15 K, ±0.2 kcal/mol)

| isomer | relative enthalpy (kcal/mol) |
| --- | --- |
| CN(/C=C/CC#N)CCO | 0.0 |
| CN(/C=C\CC#N)CCO | 2.5 |